Reaction enthalpies from bond strengths, computed (gas phase, 298.15 K, bond dissociation enthalpies in kJ/mol, machine-learned potential, ±2 kJ/mol)

C=CC=CCC=O + hydrogen fluoride (F) -> O=CCF + 1,3-butadiene (C=CC=C); broken C-C in C=CC=CCC=O 394.2, F-H in hydrogen fluoride (F) 570.3; formed C-F in O=CCF 428.0, C-H in 1,3-butadiene (C=CC=C) 467.6; ΔH 964.5 - 895.6 = 68.9 kJ/mol

C=C(C)COB(O)O + hydrogen bromide (Br) -> C=C(C)Br + COB(O)O; broken C-C in C=C(C)COB(O)O 402.5, Br-H in hydrogen bromide (Br) 364.7; formed C-Br in C=C(C)Br 330.6, C-H in COB(O)O 408.5; ΔH 767.2 - 739.1 = 28.1 kJ/mol

C=CCN=CCC(C)C + hydrogen ([H][H]) -> isobutane (CC(C)C) + C=CCN=C; broken C-C in C=CCN=CCC(C)C 379.7, H-H in hydrogen ([H][H]) 435.4; formed C-H in isobutane (CC(C)C) 425.8, C-H in C=CCN=C 406.3; ΔH 815.1 - 832.1 = -17.0 kJ/mol